Computed forces (±9 meV/Å), one bond to hydrogen stretched or pressed. Atoms in the order of the SMILES, hydrogens last

molecule,bond,relaxed length (Å),length (Å),"force on H, away from its neighbour (meV/Å)",energy above the relaxed shape (meV)
O/N=C(/C[C@H]1CO1)C1CC1,C9–H18,1.080,1.295,-4182,556
C=C(C)c1cccnc1Br,C1–H11,1.081,0.994,3944,158
C=C(C)C[C@H](O)[C@H](O)CN,C1–H12,1.082,0.996,3843,152
C=C(C)/C=C/C[SiH3],C3–H10,1.091,1.004,3708,149
CSC[C@](N)(O)C#N,C1–H9,1.088,1.001,3759,150
O/C(=C\CCl)CF,C4–H11,1.087,1.304,-3914,524